Computed geometry (gas phase, Å, at the energy minimum)

Fc1cc2ccc(Cl)cc2o1, C8H4ClFO:

15
Fc1cc2ccc(Cl)cc2o1 C8H4ClFO
C 0.62 0.61 0.01
C 0.60 -0.57 1.95
C -1.09 -1.08 0.00
H -2.23 -1.14 -1.82
F 2.44 0.72 2.84
H 0.84 1.87 -1.73
H 0.39 -1.26 2.75
C -0.74 0.40 -1.88
Cl -1.20 0.89 -3.47
H -1.62 -1.90 0.46
C -0.04 -0.44 0.66
O 1.61 1.12 0.81
C -1.43 -0.66 -1.28
C 1.55 0.38 1.94
C 0.31 1.06 -1.25

Rotational constants (GHz): 3.061, 0.513, 0.439

COC(=O)CSC, C4H8O2S:

15
COC(=O)CSC C4H8O2S
C -0.02 -0.44 -1.35
H 1.94 1.08 0.20
H -0.57 -1.30 -1.75
O -0.59 1.25 0.25
C -2.05 -0.36 1.70
H 0.06 0.33 -2.11
C -0.71 0.12 -0.14
S 1.62 -1.04 -0.90
H 2.47 1.13 -1.50
H 3.46 0.29 -0.29
H -1.28 -0.05 2.40
C 2.44 0.53 -0.60
H -2.72 0.48 1.51
H -2.60 -1.21 2.09
O -1.45 -0.81 0.48

Rotational constants (GHz): 4.318, 1.273, 1.153